Computed positions (Å), displacements from the relaxed shape (Å), forces (eV/Å, ±0.009) and work on the way back, half of force times distance (eV), a distorted molecule. Atoms in the order of the SMILES, hydrogens last

COCC[C@@H](N)CCO

atom x y z dx dy dz Fx Fy Fz work
C1 -2.95 -0.47 -1.05 0.00 0.00 0.00 -0.02 0.00 -0.01 0.00
O2 -1.69 -0.86 -0.55 0.00 0.00 0.00 0.04 0.00 0.02 0.00
C3 -1.53 -0.47 0.80 0.00 0.00 0.00 -0.04 -0.01 0.00 0.00
C4 -0.17 -0.92 1.30 0.00 0.00 0.00 -0.01 0.00 0.00 0.00
C5 1.03 -0.38 0.52 0.00 0.00 0.00 0.09 0.02 0.05 0.00
N6 1.23 -1.02 -0.79 0.00 0.00 0.00 3.79 -0.07 2.18 0.00
C7 0.98 1.13 0.34 0.00 0.00 0.00 -0.02 0.01 -0.02 0.00
C8 2.28 1.71 -0.21 0.00 0.00 0.00 0.01 -0.01 -0.01 0.00
O9 2.52 1.34 -1.55 0.00 0.00 0.00 0.00 -0.01 0.01 0.00
H10 -3.76 -0.93 -0.47 0.00 0.00 0.00 0.01 0.01 -0.01 0.00
H11 -3.01 -0.79 -2.08 0.00 0.00 0.00 0.00 0.00 0.01 0.00
H12 -3.07 0.62 -1.01 0.00 0.00 0.00 0.01 -0.01 0.00 0.00
H13 -1.63 0.61 0.88 0.00 0.00 0.00 0.00 0.01 0.00 0.00
H14 -2.32 -0.92 1.41 0.00 0.00 0.00 0.02 0.01 -0.01 0.00
H15 -0.13 -2.01 1.30 0.00 0.00 0.00 0.00 -0.01 0.00 0.00
H16 -0.09 -0.60 2.35 0.00 0.00 0.00 0.01 -0.01 -0.01 0.00
H17 1.93 -0.60 1.11 0.00 0.00 0.00 -0.01 0.01 0.00 0.00
H18 0.41 -1.04 -1.23 0.07 0.00 0.04 -3.97 0.00 -2.26 0.18
H19 1.50 -1.99 -0.66 0.00 0.00 0.00 0.08 0.05 0.03 0.00
H20 0.17 1.39 -0.34 0.00 0.00 0.00 0.01 0.00 0.01 0.00
H21 0.76 1.60 1.30 0.00 0.00 0.00 0.00 0.00 0.01 0.00
H22 2.24 2.80 -0.18 0.00 0.00 0.00 -0.01 0.00 0.00 0.00
H23 3.11 1.40 0.44 0.00 0.00 0.00 0.00 0.00 0.00 0.00
H24 2.29 0.40 -1.60 0.00 0.00 0.00 0.02 0.02 0.00 0.00

Sum of the work: 0.18 eV. Energy above the relaxed shape: 0.17 eV